Computed reaction thermochemistry (gas phase, 298.15 K, machine-learned potential, ±2 kJ/mol)

reaction                                           type                                reaction enthalpy (kJ/mol)  Gibbs energy of reaction (kJ/mol)
O=C=CCCCO + ClCl → O=C=CC(Cl)CCO + Cl              chlorination of a saturated carbon  -130.5                      -127.7
O=C=CCCCO → O=C=CCCC=O + [H][H]                    loss of hydrogen from the alcohol   67.3                        31.7
O=C=CCCCO + C → CCC=C=O + CCO                      exchange of groups with methane     11.4                        2.3
O=C=CCCCO + ClCl → O=C=CCC(Cl)CO + Cl              chlorination of a saturated carbon  -135.9                      -132.2
O=C=CCCF + ClCl → O=C=CCC(F)Cl + Cl                chlorination of a saturated carbon  -131.4                      -128.9
O=C=CCCF + C → CCC=C=O + CF                        exchange of groups with methane     24.9                        19.8
O=C=CCCF + C → C=C=O + CCCF                        exchange of groups with methane     3.3                         -0.8
O=C=CCCF + ClCl → O=C=CC(Cl)CF + Cl                chlorination of a saturated carbon  -119.5                      -116.8
O=C=CCOC(F)(F)F + C → C=C=O + CCOC(F)(F)F          exchange of groups with methane     -2.7                        -8.5
O=C=CCOC(F)(F)F + ClCl → O=C=CC(Cl)OC(F)(F)F + Cl  chlorination of a saturated carbon  -110.2                      -106.8
O=C=CCOC(F)(F)F + C → CC=C=O + COC(F)(F)F          exchange of groups with methane     18.0                        7.9